Computed forces (±0.009 eV/Å), one bond to hydrogen stretched or pressed. Atoms in the order of the SMILES, hydrogens last

| molecule | bond | relaxed length (Å) | length (Å) | force on H, away from its neighbour (eV/Å) | energy above the relaxed shape (eV) |
| --- | --- | --- | --- | --- | --- |
| C=C(CO/C=C/c1ccc(C)cc1)C(C)=O | C1–H17 | 1.080 | 1.295 | -4.291 | 0.566 |
| C[Si](C)(C)CC(=O)CCC(=O)O | C4–H20 | 1.092 | 1.418 | -4.440 | 0.984 |